Enthalpies of isomers of C10H20N2O, computed (isolated molecules, 298.15 K, ±1 kJ/mol):

| isomer | enthalpy above the lowest of these (kJ/mol) |
| --- | --- |
| CC[C@@H]1C[C@@H](N)CC[C@@H]1NC(C)=O | 8.3 |
| CC[C@@H]1C[C@@H](N)CC[C@H]1NC(C)=O | 3.6 |
| CC[C@@H]1C[C@H](N)CC[C@H]1NC(C)=O | 2.7 |
| CC[C@@H]1C[C@H](N)CC[C@@H]1NC(C)=O | 0.0 |